# Conformers, computed (isolated molecules, atoms numbered as in the SMILES, hydrogens last, from a machine-learned potential, ±0.004 eV)

## FC(F)(F)OCc1cccc(C(F)(F)F)c1

conformer  shape                                                                       energy above the lowest (eV)
1          F1-C2-O5-C6 -59°; C2-O5-C6-C7 -178°; O5-C6-C7-C8 63°; C10-C11-C12-F13 88°   0.000
2          F1-C2-O5-C6 -61°; C2-O5-C6-C7 179°; O5-C6-C7-C8 -87°; C10-C11-C12-F13 155°  0.002
3          F1-C2-O5-C6 -59°; C2-O5-C6-C7 -177°; O5-C6-C7-C8 -98°; C10-C11-C12-F13 86°  0.003
4          F1-C2-O5-C6 63°; C2-O5-C6-C7 87°; O5-C6-C7-C8 -137°; C10-C11-C12-F13 79°    0.023
5          F1-C2-O5-C6 66°; C2-O5-C6-C7 95°; O5-C6-C7-C8 58°; C10-C11-C12-F13 152°     0.023

## CCc1sc(Cl)nc1C(=O)Nc1ccccc1CN

conformer  shape                                                                                                                                   energy above the lowest (eV)
1          C1-C2-C3-S4 95°; N7-C8-C9-O10 -174°; C8-C9-N11-C12 -180°; C9-N11-C12-C13 -23°; C16-C17-C18-N19 -122°; hydrogen bond N11-H···N19 2.05 Å  0.000
2          C1-C2-C3-S4 100°; N7-C8-C9-O10 178°; C8-C9-N11-C12 -180°; C9-N11-C12-C13 19°; C16-C17-C18-N19 123°; hydrogen bond N11-H···N19 2.04 Å    0.005
3          C1-C2-C3-S4 -2°; N7-C8-C9-O10 179°; C8-C9-N11-C12 178°; C9-N11-C12-C13 22°; C16-C17-C18-N19 122°; hydrogen bond N11-H···N19 2.06 Å      0.037
4          C1-C2-C3-S4 96°; N7-C8-C9-O10 -175°; C8-C9-N11-C12 -179°; C9-N11-C12-C13 -4°; C16-C17-C18-N19 103°; hydrogen bond N11-H···N7 2.11 Å     0.142
5          C1-C2-C3-S4 95°; N7-C8-C9-O10 -177°; C8-C9-N11-C12 179°; C9-N11-C12-C13 -4°; C16-C17-C18-N19 1°; hydrogen bond N11-H···N7 2.11 Å        0.162

## CS(=O)(=O)/C=C/[C@@H]1C[C@@H]1OC(F)(F)F

conformer  shape                                                                         energy above the lowest (eV)
1          C1-S2-C5-C6 108°; C5-C6-C7-C8 -146°; C8-C9-O10-C11 -162°; C9-O10-C11-F12 63°  0.000
2          C1-S2-C5-C6 -109°; C5-C6-C7-C8 13°; C8-C9-O10-C11 -164°; C9-O10-C11-F12 57°   0.044
3          C1-S2-C5-C6 111°; C5-C6-C7-C8 -12°; C8-C9-O10-C11 -164°; C9-O10-C11-F12 59°   0.100
4          C1-S2-C5-C6 116°; C5-C6-C7-C8 17°; C8-C9-O10-C11 81°; C9-O10-C11-F12 53°      0.120